# Electron affinities of radicals (computed, isolated molecules, 298.15 K, ±2 kJ/mol)

radical	anion	electron affinity (kJ/mol)
[C]#CCNC(F)C(=O)O	[C-]#CCNC(F)C(=O)O	330
C#CCN[C](F)C(=O)O	C#CCN[C-](F)C(=O)O	149
NC[CH]C(=O)CC(N)=O	NC[CH-]C(=O)CC(N)=O	242
NCCC(=O)[CH]C(N)=O	NCCC(=O)[CH-]C(N)=O	279
[NH]C(=O)CC(=O)CCN	[NH-]C(=O)CC(=O)CCN	314
O=C([CH]Cl)C=CCF	O=C(C=CCF)[CH-]Cl	220
[C]#CC1CN1CC(=O)O	[C-]#CC1CN1CC(=O)O	348
C#CC1CN1[CH]C(=O)O	C#CC1CN1[CH-]C(=O)O	155
C#CC1CN1CC([O])=O	C#CC1CN1CC(=O)[O-]	362
C=CC[C](C=C)C=O	C=CC[C-](C=C)C=O	188
CCOC1CC[N]CO1	CCOC1CC[N-]CO1	127
[O]CN1CCN(S)CC1	[O-]CN1CCN(S)CC1	222
OCN1CCN([S])CC1	OCN1CCN([S-])CC1	143